## Deprotonation enthalpies, calculated (isolated molecules, 298.15 K, machine-learned potential, ±0.4 kcal/mol)

### OCCOCBr

ion formed	atom	deprotonation enthalpy (kcal/mol)
[O-]CCOCBr	O	363.1

### OCCOCC(F)(F)F

ion formed	atom	deprotonation enthalpy (kcal/mol)
[O-]CCOCC(F)(F)F	O	364.6

### OCCOCCO

ion formed	atom	deprotonation enthalpy (kcal/mol)
[O-]CCOCCO	O	370.6

### OCCOCCc1ccccc1

ion formed	atom	deprotonation enthalpy (kcal/mol)
[O-]CCOCCc1ccccc1	O	367.1

### OCCOCF

ion formed	atom	deprotonation enthalpy (kcal/mol)
[O-]CCOCF	O	368.3

### OCCOCO

ion formed	atom	deprotonation enthalpy (kcal/mol)
[O-]COCCO	O	351.5
[O-]CCOCO	O	373.3